Conformers of CP(C)[C@H](Cl)COC(F)(F)F (computed, isolated molecules, atoms numbered as in the SMILES, hydrogens last, from a machine-learned potential, ±0.004 eV)

conformer,shape,energy above the lowest (eV)
1,C1-P2-C4-Cl5 -59°; P2-C4-C6-O7 59°; C4-C6-O7-C8 179°; C6-O7-C8-F9 59°,0.000
2,C1-P2-C4-Cl5 -52°; P2-C4-C6-O7 -166°; C4-C6-O7-C8 -175°; C6-O7-C8-F9 -179°,0.005
3,C1-P2-C4-Cl5 -53°; P2-C4-C6-O7 -172°; C4-C6-O7-C8 99°; C6-O7-C8-F9 -57°,0.028
4,C1-P2-C4-Cl5 -53°; P2-C4-C6-O7 -63°; C4-C6-O7-C8 171°; C6-O7-C8-F9 -62°,0.041
5,C1-P2-C4-Cl5 -160°; P2-C4-C6-O7 -66°; C4-C6-O7-C8 173°; C6-O7-C8-F9 58°,0.051